## Vibrations of C[C@]1(S(C)(=O)=O)OC[C@@H](Sc2cnsn2)CS1, C8H12N2O3S4 (computed, gas phase, harmonic)

Vibrational wavenumbers, cm⁻¹: 27, 39, 43, 55, 80, 161, 178, 192, 206, 210, 221, 225, 240, 260, 266, 305, 314, 337, 362, 387, 405, 454, 481, 493, 496, 518, 562, 583, 664, 712, 722, 748, 803, 806, 830, 841, 872, 880, 881, 931, 962, 968, 972, 1045, 1094, 1113, 1132, 1147, 1169, 1179, 1187, 1206, 1232, 1288, 1320, 1326, 1346, 1352, 1367, 1371, 1410, 1428, 1456, 1466, 1470, 1490, 1498, 1499, 1510, 3054, 3060, 3067, 3081, 3093, 3129, 3144, 3148, 3162, 3170, 3187, 3224
Zero-point energy: 5.722 eV
Entropy at 298.15 K (vibrations below 60 cm^-1 counted as 60): 561.5 J/(mol K)
Rotational constants (GHz): 0.889, 0.154, 0.145